Computed proton affinities of CS(=O)CC(O)C#N (gas phase, 298.15 K, machine-learned potential, ±0.5 kcal/mol)

ion formed: atom; proton affinity (kcal/mol)
CS(=[OH+])CC(O)C#N: O; 207.1